Geometry, computed (gas phase, Å, at the energy minimum)

**O=C(Nc1nnno1)c1ccnnc1, C6H4N6O2**

18
O=C(Nc1nnno1)c1ccnnc1 C6H4N6O2
H -0.036 2.848 3.401
H 2.154 -0.192 0.412
O -1.493 -1.156 -2.727
C -0.531 0.249 -0.394
H 0.637 -1.472 -0.363
C 0.242 0.784 0.767
N 2.246 0.955 2.083
C 0.378 2.154 2.685
C -0.373 1.683 1.614
O -1.485 0.820 -0.855
C 1.571 0.463 1.047
N -0.972 -3.173 -3.326
C -0.589 -1.665 -1.927
N 1.641 1.796 2.917
N -1.718 -2.242 -3.672
N -0.057 -0.962 -0.885
N -0.220 -2.881 -2.221
H -1.393 1.994 1.444

Rotational constants (GHz): 2.590, 0.323, 0.291

**O=C1CC[C@H](c2ccc(C(F)(F)F)cc2)N1, C11H10F3NO**

26
O=C1CC[C@H](c2ccc(C(F)(F)F)cc2)N1 C11H10F3NO
H -1.426 -0.537 -1.008
C 0.292 -0.156 0.219
H -1.634 1.544 0.691
N -1.548 -1.064 1.591
F 1.935 -0.933 -4.391
C -0.485 -0.081 1.506
C 0.362 -0.402 -2.183
H 0.218 -0.195 2.339
C 2.398 0.009 -0.957
C -2.653 -0.638 2.280
H 3.469 0.145 -0.943
H -0.652 2.026 2.077
F 2.631 1.050 -3.934
C -2.450 0.841 2.564
C 1.671 0.031 0.227
O -3.593 -1.328 2.602
H -3.366 1.394 2.377
H 2.184 0.186 1.168
C -0.357 -0.375 -0.996
C 2.517 -0.193 -3.443
C -1.275 1.232 1.672
H -0.142 -0.580 -3.122
H -2.209 0.938 3.624
H -1.385 -2.050 1.478
C 1.740 -0.209 -2.160
F 3.760 -0.658 -3.278

Rotational constants (GHz): 1.689, 0.205, 0.198

**CP(C)c1cccc2c1C[C@H](O)S2, C10H13OPS**

26
CP(C)c1cccc2c1C[C@H](O)S2 C10H13OPS
C -1.736 -0.049 1.168
C 0.477 0.378 0.281
H 3.951 0.857 -1.176
C -0.072 0.883 2.596
H -4.155 0.998 -1.256
H 3.465 0.390 0.463
C 0.838 0.865 1.544
H 1.836 1.240 1.714
H 1.132 -1.990 -1.566
H -1.181 -1.714 -1.229
H 2.331 -1.806 -0.270
H -2.084 0.450 3.234
S -3.325 -0.670 0.731
C -0.833 -0.076 0.104
P 1.604 0.372 -1.161
H 3.100 2.017 -0.162
H -1.071 -0.149 -2.054
H 0.233 1.267 3.560
C 3.174 0.961 -0.420
C -2.936 -0.495 -1.045
C -1.426 -0.652 -1.153
O -3.265 0.780 -1.543
H 2.794 -1.574 -1.972
H -3.480 -1.279 -1.573
C 2.002 -1.425 -1.237
C -1.372 0.424 2.421

Rotational constants (GHz): 1.044, 0.455, 0.358